## Vibrations (computed, gas phase, harmonic)

### O=S(=O)(Nc1ccccc1)[C@@]1(F)CCC[C@@H]1Cl, C11H13ClFNO2S

Vibrational wavenumbers, cm⁻¹: 20, 32, 54, 63, 113, 137, 152, 176, 204, 231, 260, 287, 298, 348, 355, 370, 412, 419, 492, 502, 532, 547, 607, 624, 630, 659, 704, 723, 763, 785, 832, 846, 861, 878, 921, 926, 940, 984, 1002, 1004, 1011, 1021, 1043, 1051, 1064, 1104, 1122, 1150, 1173, 1198, 1202, 1222, 1225, 1247, 1290, 1298, 1309, 1312, 1339, 1349, 1352, 1356, 1398, 1448, 1477, 1500, 1510, 1518, 1534, 1644, 1651, 3076, 3076, 3089, 3114, 3124, 3140, 3149, 3184, 3191, 3200, 3211, 3233, 3563
Zero-point energy: 6.333 eV
Entropy at 298.15 K (vibrations below 60 cm^-1 counted as 60): 527.0 J/(mol K)
Rotational constants (GHz): 0.669, 0.300, 0.263

### O=S(=O)(Nc1ccccc1)[C@@]12CCCC[C@@H]1C[C@@H]2S, C14H19NO2S2

Vibrational wavenumbers, cm⁻¹: 27, 58, 62, 106, 110, 147, 154, 169, 195, 201, 252, 265, 277, 295, 328, 337, 346, 381, 390, 413, 443, 452, 507, 513, 524, 552, 596, 612, 624, 634, 672, 706, 761, 767, 797, 828, 846, 850, 878, 882, 898, 911, 925, 934, 956, 959, 987, 1000, 1006, 1018, 1038, 1050, 1052, 1074, 1104, 1107, 1131, 1156, 1172, 1174, 1190, 1200, 1208, 1210, 1242, 1252, 1264, 1290, 1298, 1305, 1312, 1332, 1348, 1362, 1381, 1383, 1388, 1394, 1407, 1432, 1484, 1486, 1495, 1503, 1508, 1510, 1533, 1639, 1650, 2700, 3022, 3032, 3040, 3048, 3062, 3075, 3077, 3078, 3085, 3100, 3115, 3135, 3173, 3191, 3200, 3213, 3229, 3589
Zero-point energy: 8.541 eV
Entropy at 298.15 K (vibrations below 60 cm^-1 counted as 60): 551.0 J/(mol K)
Rotational constants (GHz): 0.574, 0.263, 0.232

### O=S(=O)(Nc1ccccc1)[C@@]12CCCC[C@@H]1C[C@H]2S, C14H19NO2S2

Vibrational wavenumbers, cm⁻¹: 15, 28, 61, 89, 115, 132, 146, 154, 188, 226, 239, 265, 291, 309, 336, 350, 376, 414, 416, 420, 436, 481, 498, 513, 542, 560, 573, 616, 626, 668, 698, 710, 771, 779, 821, 842, 844, 855, 860, 896, 908, 915, 923, 931, 969, 983, 984, 995, 1003, 1016, 1019, 1040, 1050, 1079, 1100, 1103, 1135, 1158, 1173, 1183, 1190, 1199, 1211, 1240, 1248, 1249, 1260, 1277, 1300, 1306, 1316, 1318, 1344, 1352, 1368, 1372, 1388, 1390, 1400, 1440, 1481, 1491, 1495, 1498, 1509, 1514, 1532, 1643, 1650, 2687, 3017, 3020, 3031, 3046, 3069, 3075, 3082, 3084, 3087, 3093, 3097, 3157, 3174, 3187, 3196, 3210, 3230, 3441
Zero-point energy: 8.542 eV
Entropy at 298.15 K (vibrations below 60 cm^-1 counted as 60): 552.0 J/(mol K)
Rotational constants (GHz): 0.623, 0.214, 0.186

### O=S(=O)(Nc1ccccc1)[C@@]12CCCC[C@H]1C[C@@H]2S, C14H19NO2S2

Vibrational wavenumbers, cm⁻¹: 28, 46, 59, 98, 110, 131, 168, 193, 221, 238, 261, 265, 274, 286, 305, 346, 363, 386, 406, 418, 444, 467, 499, 502, 536, 543, 587, 624, 632, 659, 689, 709, 732, 763, 798, 823, 834, 840, 850, 852, 887, 907, 931, 938, 947, 979, 987, 1006, 1007, 1019, 1025, 1048, 1066, 1083, 1101, 1115, 1147, 1159, 1169, 1174, 1188, 1196, 1200, 1217, 1249, 1251, 1265, 1280, 1290, 1295, 1299, 1341, 1346, 1347, 1357, 1375, 1380, 1396, 1426, 1445, 1493, 1495, 1500, 1502, 1503, 1513, 1532, 1638, 1649, 2687, 2993, 3020, 3036, 3054, 3055, 3079, 3082, 3083, 3108, 3126, 3157, 3163, 3174, 3190, 3198, 3211, 3223, 3578
Zero-point energy: 8.547 eV
Entropy at 298.15 K (vibrations below 60 cm^-1 counted as 60): 548.3 J/(mol K)
Rotational constants (GHz): 0.546, 0.275, 0.239

### O=S(=O)(Nc1ccccc1)[C@@]12CCCC[C@H]1C[C@H]2S, C14H19NO2S2

Vibrational wavenumbers, cm⁻¹: 31, 44, 45, 110, 122, 141, 168, 185, 230, 257, 260, 266, 280, 291, 326, 338, 353, 373, 400, 415, 436, 496, 507, 516, 522, 574, 582, 602, 626, 637, 684, 709, 742, 766, 801, 832, 834, 849, 856, 880, 905, 918, 931, 936, 950, 962, 985, 998, 1004, 1017, 1019, 1050, 1076, 1084, 1104, 1118, 1146, 1160, 1165, 1173, 1187, 1194, 1199, 1227, 1232, 1255, 1270, 1287, 1291, 1297, 1310, 1341, 1346, 1351, 1359, 1375, 1386, 1394, 1445, 1450, 1493, 1495, 1502, 1503, 1513, 1518, 1533, 1640, 1650, 2698, 2978, 3017, 3024, 3054, 3056, 3081, 3090, 3095, 3100, 3114, 3133, 3171, 3176, 3187, 3196, 3210, 3234, 3486
Zero-point energy: 8.551 eV
Entropy at 298.15 K (vibrations below 60 cm^-1 counted as 60): 545.5 J/(mol K)
Rotational constants (GHz): 0.496, 0.283, 0.229

### O=S(=O)(Nc1ccccc1)[C@@]12CCCC[C@@H]1COC2, C14H19NO3S

Vibrational wavenumbers, cm⁻¹: 37, 45, 64, 80, 130, 152, 180, 194, 214, 234, 259, 284, 306, 319, 337, 346, 410, 416, 427, 447, 480, 501, 525, 545, 576, 624, 625, 639, 667, 707, 724, 765, 781, 808, 831, 851, 868, 915, 921, 932, 935, 965, 977, 987, 998, 1004, 1019, 1043, 1051, 1070, 1087, 1104, 1104, 1118, 1144, 1154, 1163, 1173, 1191, 1199, 1204, 1230, 1249, 1253, 1288, 1292, 1303, 1306, 1320, 1350, 1357, 1362, 1365, 1384, 1387, 1389, 1396, 1409, 1436, 1487, 1495, 1506, 1508, 1513, 1517, 1530, 1533, 1640, 1650, 2993, 2999, 3022, 3039, 3049, 3057, 3071, 3085, 3092, 3097, 3119, 3120, 3124, 3182, 3189, 3198, 3210, 3233, 3578
Zero-point energy: 8.726 eV
Entropy at 298.15 K (vibrations below 60 cm^-1 counted as 60): 533.9 J/(mol K)
Rotational constants (GHz): 0.565, 0.301, 0.291